Tautomeric equilibria (computed, isolated molecules, 298.15 K, machine-learned potential, ±0.5 kcal/mol)

tautomer A	tautomer B	ΔH (A to B) (kcal/mol)	ΔG (A to B) (kcal/mol)
COC(=O)CC(=O)CSC	COC(=O)CC(O)=CSC	7.2	7.4
COC(=O)CC(=O)CSC	COC(O)=CC(O)=CSC	28.8	29.0
COC(=O)CC(=O)CSC	COC(O)=CC(=O)CSC	6.3	7.2
COC(=O)CC(=O)CSC	COC(=O)C=C(O)CSC	-0.7	0.4
CC(=O)c1cccnc1CO	C=C(O)c1cccnc1CO	11.6	11.5
CC(=O)NN1CCN(C)CC1	CC(O)=NN1CCN(C)CC1	4.4	5.1
CC(=O)NN1CCN(C)CC1	C=C(O)NN1CCN(C)CC1	23.3	24.5
CC(=O)Oc1ccc2c(C(C)=O)c[nH]c2c1	C=C(O)c1c[nH]c2cc(OC(C)=O)ccc12	14.0	14.6
CC(=O)Oc1ccc2c(C(C)=O)c[nH]c2c1	C=C(O)Oc1ccc2c(c1)N=CC2C(C)=O	39.6	40.2
CC(=O)Oc1ccc2c(C(C)=O)c[nH]c2c1	C=C(O)Oc1ccc2c(C(C)=O)c[nH]c2c1	24.2	24.8
CC(=O)Oc1ccc2c(C(C)=O)c[nH]c2c1	C=C(O)Oc1ccc2c(c1)N=CC2=C(C)O	41.0	42.0